## Geometry (computed, isolated molecules, Å, at the energy minimum)

31
C13H16S2
C 2.2344 5.4196 -0.5938
H -3.1578 -2.3736 2.7146
H -2.6372 -3.5332 0.5556
C 1.1038 4.9391 0.0056
H -0.9399 -3.6825 1.0472
H 0.9779 -3.1505 -1.7484
H -1.6119 -0.3993 2.7080
H -1.7764 -3.2708 3.3675
C 2.1298 1.6248 -1.4232
H 0.5543 -1.8208 0.2027
C 1.9185 2.9826 -0.9665
C 0.0923 -2.7243 -2.2023
C -2.1063 -2.6139 2.5666
H -0.2234 -1.4897 2.5479
H 0.0808 2.9950 0.1866
H 2.9917 1.4690 -2.0603
C -1.2728 -1.3432 2.2890
H -1.5303 -1.4022 -2.0259
C -0.3470 -1.3352 -0.1799
C 1.3878 0.5342 -1.1574
C 0.9192 3.5485 -0.2049
S -0.0456 0.4671 -0.1732
H 1.6728 -0.4121 -1.5988
C -1.4941 -1.5887 0.7797
C -1.8328 -3.0596 1.1130
H -2.3878 -1.0636 0.4333
H -0.1680 -3.0578 -3.1963
H 0.4272 5.5558 0.5765
S 3.0780 4.1830 -1.4158
H 2.6122 6.4278 -0.5919
C -0.6493 -1.8252 -1.5553
SMILES: C=C[C@@H](S/C=C\c1cccs1)C1CCC1

26
C10H14O2
C 0.2627 -3.2446 -0.0893
O 1.6808 2.7673 -1.4127
H 2.0769 0.8019 -1.4143
H -2.1368 -1.6125 1.6611
C 0.3855 -2.2198 0.7507
H -0.4103 -3.1939 -0.9338
C 1.2454 1.4919 -1.4800
O -1.1081 -0.8415 -0.5749
C -0.8144 -0.8056 3.0811
H 1.1881 4.7162 -1.4100
H 0.6159 -0.9838 -1.7257
H 0.3137 -0.0919 0.7146
H -0.0298 3.6581 -0.6577
H 0.8290 -4.1527 0.0554
H -0.8480 1.7367 -1.6787
C -0.3115 -0.4059 -1.6770
C -0.3847 -0.9332 0.6341
C 0.6765 3.7629 -1.4826
H 0.1631 -0.8124 5.1263
H 1.0565 -2.2853 1.5990
H -0.9062 -0.6454 -2.5572
H 0.1374 3.7023 -2.4293
C -1.4208 -0.7952 1.7530
H -1.9618 0.1386 1.6012
C -0.2880 -0.8080 4.1656
C -0.0108 1.0557 -1.6187
SMILES: C#CC[C@@H](C=C)OC/C=C/OC

21
C8H7N3O3
N -0.7535 -2.7644 0.2232
H -2.6390 0.1555 -2.0830
C -0.1707 -0.7438 0.1763
O -0.2791 3.8409 -0.1005
H 3.1884 0.2270 2.0679
O 1.7190 3.0104 -0.2564
H -0.7198 -3.7276 0.5058
N 0.5047 2.9049 -0.2076
C -1.6129 -2.2143 -0.6541
O 1.4248 0.7641 1.2774
C -1.7966 0.2508 -1.4149
C 2.3697 -0.2712 1.5604
H -2.3745 -2.7931 -1.1442
H 2.7269 -0.7228 0.6369
C -1.2018 1.4570 -1.1960
H -1.5537 2.3572 -1.6764
C -1.2719 -0.8684 -0.7220
N 0.1350 -1.9205 0.7564
H 1.9311 -1.0355 2.1937
C -0.0812 1.5698 -0.3301
C 0.4550 0.5238 0.3872
SMILES: COc1c([N+](=O)[O-])ccc2c[nH]nc12

22
C9H10FNO
C -0.1048 2.2239 -0.2488
C -0.5195 3.6394 -0.5349
H -2.0208 -4.8698 0.6276
H -1.3754 2.0145 1.4667
C -0.2966 0.2064 1.0795
H 1.9900 -2.0987 0.1213
H 1.9138 -0.2393 -1.4360
C -0.6581 1.5221 0.8229
H 1.0633 -2.0617 1.6245
N -0.6979 -3.5792 0.7139
C 0.8234 1.5684 -1.0542
C 0.6354 -0.4429 0.2722
C 0.0233 -2.8329 -0.0124
H -1.4115 3.6623 -1.1619
O -1.5562 -4.3750 -0.0502
C 1.1896 0.2509 -0.7984
H 0.2663 4.1822 -1.0566
H -0.7504 4.1720 0.3860
H -0.7382 -0.3213 1.9153
H 1.2698 2.0937 -1.8887
C 1.0132 -1.8774 0.5539
F -0.0587 -2.8377 -1.3417
SMILES: Cc1ccc(C/C(F)=N/O)cc1

28
C8H17NO2
H 1.3029 -2.3082 -2.0197
H 2.3164 -1.0485 -1.2911
H 0.9098 -2.7776 1.4955
H -2.1323 0.0093 -0.8993
C -1.7968 0.9037 -0.3757
C 0.4663 -0.3186 -2.1343
H -1.3035 1.8879 -2.2130
O -1.7380 2.3738 1.9899
N -1.2048 0.4768 0.8744
O 0.6943 -1.6442 -0.1683
C -1.1693 1.2938 1.9548
H -2.6723 1.5051 -0.1421
H 1.4270 -3.5742 -0.0052
H -0.5616 -0.6792 -2.1969
H 2.4422 -2.3100 0.7237
H -0.5852 -0.3170 0.8379
H -0.6904 2.6899 -0.7743
H 0.2589 1.5394 3.5090
H -1.1106 0.5216 3.9335
H 0.8246 -0.2337 -3.1610
C -0.4028 0.7594 3.1418
C 1.4116 -2.6287 0.5433
H 0.9815 0.9163 -0.4440
C 1.2812 -1.3824 -1.4343
C 0.5256 1.0441 -1.4274
H 0.1764 -0.1311 2.9042
C -0.8325 1.7148 -1.2417
H 1.1814 1.7175 -1.9798
SMILES: COCCCCCNC(C)=O